Isomers, computed (gas phase, 298.15 K)

C6H10F3NO3 (±0.2 kcal/mol):

| isomer | ΔH relative to the lowest isomer listed (kcal/mol) |
| --- | --- |
| CO[C@H]1CNCO[C@@H]1OC(F)(F)F | 0.0 |
| CO[C@H]1CNCO[C@H]1OC(F)(F)F | 0.0 |

C10H19P (±0.5 kcal/mol):

| isomer | ΔH relative to the lowest isomer listed (kcal/mol) |
| --- | --- |
| CP(C)[C@H]1C[C@@H]2CCC[C@H]1C2 | 0.0 |
| CC[C@H]1CCC=C[C@@H]1P(C)C | 12.3 |
| CC(C)C1=CCC[C@H]1P(C)C | 12.5 |
| C=C(C)[C@H]1CC[C@H](P(C)C)C1 | 15.8 |
| C=CC[C@H]1CC[C@@H](P(C)C)C1 | 18.5 |
| CP(C)[C@H]1C=C(C(C)(C)C)C1 | 32.7 |
| CC(C)/C(=C\P(C)C)C1CC1 | 36.0 |
| CP(C)[C@H]1[C@@H]2[C@H]1[C@H]2C(C)(C)C | 52.0 |